Conformers (calculated, isolated molecules, atoms numbered as in the SMILES, hydrogens last, from a machine-learned potential, ±0.004 eV):

C=C[C@@H](SC#N)[C@@H]1CO1

conformer: shape | energy above the lowest (eV)
1: C1-C2-C3-S4 -125°; C2-C3-S4-C5 -169°; C2-C3-C7-C8 147° | 0.000
2: C1-C2-C3-S4 114°; C2-C3-S4-C5 177°; C2-C3-C7-C8 148° | 0.003
3: C1-C2-C3-S4 119°; C2-C3-S4-C5 63°; C2-C3-C7-C8 148° | 0.034
4: C1-C2-C3-S4 110°; C2-C3-S4-C5 -58°; C2-C3-C7-C8 152° | 0.046
5: C1-C2-C3-S4 -107°; C2-C3-S4-C5 51°; C2-C3-C7-C8 -105° | 0.048

C=C[C@@H](SC#N)P(C)C

1: C1-C2-C3-S4 115°; C2-C3-S4-C5 -68°; C2-C3-P7-C8 64° | 0.000
2: C1-C2-C3-S4 130°; C2-C3-S4-C5 -50°; C2-C3-P7-C8 -37° | 0.020
3: C1-C2-C3-S4 -10°; C2-C3-S4-C5 -68°; C2-C3-P7-C8 178° | 0.035
4: C1-C2-C3-S4 120°; C2-C3-S4-C5 58°; C2-C3-P7-C8 66° | 0.040
5: C1-C2-C3-S4 126°; C2-C3-S4-C5 54°; C2-C3-P7-C8 -44° | 0.050

C=C[C@@H](SC#N)[S@@](C)=O

1: C1-C2-C3-S4 148°; C2-C3-S4-C5 45°; C2-C3-S7-C8 -50° | 0.000
2: C1-C2-C3-S4 115°; C2-C3-S4-C5 -80°; C2-C3-S7-C8 165° | 0.020
3: C1-C2-C3-S4 7°; C2-C3-S4-C5 54°; C2-C3-S7-C8 -58° | 0.022
4: C1-C2-C3-S4 7°; C2-C3-S4-C5 -166°; C2-C3-S7-C8 -57° | 0.040
5: C1-C2-C3-S4 152°; C2-C3-S4-C5 -173°; C2-C3-S7-C8 -49° | 0.049

C=C[C@@H](SC#N)[S@](C)=O

1: C1-C2-C3-S4 132°; C2-C3-S4-C5 35°; C2-C3-S7-C8 -68° | 0.000
2: C1-C2-C3-S4 116°; C2-C3-S4-C5 -172°; C2-C3-S7-C8 70° | 0.029
3: C1-C2-C3-S4 129°; C2-C3-S4-C5 54°; C2-C3-S7-C8 167° | 0.044
4: C1-C2-C3-S4 4°; C2-C3-S4-C5 62°; C2-C3-S7-C8 162° | 0.046
5: C1-C2-C3-S4 -136°; C2-C3-S4-C5 40°; C2-C3-S7-C8 -77° | 0.068

C=C[C@@H](SC#N)[Si](C)(C)C

1: C1-C2-C3-S4 120°; C2-C3-S4-C5 -61°; C2-C3-Si7-C8 -62° | 0.000
2: C1-C2-C3-S4 -15°; C2-C3-S4-C5 -65°; C2-C3-Si7-C8 169° | 0.031
3: C1-C2-C3-S4 128°; C2-C3-S4-C5 -162°; C2-C3-Si7-C8 -174° | 0.075
4: C1-C2-C3-S4 -104°; C2-C3-S4-C5 60°; C2-C3-Si7-C8 49° | 0.093

C=C[C@@H](SC#N)c1ccc(Cl)cc1

1: C1-C2-C3-S4 107°; C2-C3-S4-C5 -61°; C2-C3-C7-C8 123° | 0.000
2: C1-C2-C3-S4 -128°; C2-C3-S4-C5 -170°; C2-C3-C7-C8 116° | 0.032
3: C1-C2-C3-S4 0°; C2-C3-S4-C5 69°; C2-C3-C7-C8 143° | 0.033
4: C1-C2-C3-S4 106°; C2-C3-S4-C5 175°; C2-C3-C7-C8 128° | 0.033
5: C1-C2-C3-S4 117°; C2-C3-S4-C5 65°; C2-C3-C7-C8 148° | 0.038